## Tautomers, calculated (isolated molecules, 298.15 K, from a machine-learned potential, ±0.5 kcal/mol)

tautomer A: tautomer B; ΔH (A to B) (kcal/mol); ΔG (A to B) (kcal/mol)
CCCNc1cccc(O)c1: CCCN=C1CC=CC(=O)C1; 17.8; 17.3
CCCNc1cccc(O)c1: CCCN=C1C=CC=C(O)C1; 22.0; 21.5
CCCNc1cccc(O)c1: CCCNC1=CC=CC(=O)C1; 13.1; 11.9
CCCNc1cccc(O)c1: CCCN=C1C=CCC(=O)C1; 17.1; 16.4
CCCNc1cccc(OC(C)=O)c1: C=C(O)Oc1cccc(NCCC)c1; 24.2; 24.9